Computed forces (±0.00018 hartree/bohr), one bond to hydrogen stretched or pressed. Atoms in the order of the SMILES, hydrogens last

molecule               bond    relaxed length (bohr)  length (bohr)  force on H, away from its neighbour (hartree/bohr)  energy above the relaxed shape (hartree)
C[C@@H](CS)OC(=O)CO    S4–H16  2.525                  2.222          0.1287                                              0.0169
CC(=O)c1cccnc1C(=O)OO  C1–H14  2.064                  1.899          0.0712                                              0.0054